## Computed tautomeric equilibria (gas phase, 298.15 K, machine-learned potential, ±3 kJ/mol)

tautomer A	tautomer B	ΔH (A to B) (kJ/mol)	ΔG (A to B) (kJ/mol)
CC(=O)NCC(C)CCc1ccccc1	CC(O)=NCC(C)CCc1ccccc1	61	61
CC(=O)NCC(C)CCc1ccccc1	C=C(O)NCC(C)CCc1ccccc1	115	119